Reaction enthalpies from bond strengths (calculated, gas phase, 298.15 K, bond dissociation enthalpies in kJ/mol, ±3 kJ/mol)

CC#Cc1ccnc(C)n1 + ClCl (chlorine) -> Cl (hydrogen chloride) + CC#Cc1cc(Cl)nc(C)n1: ΔH -129.6 kJ/mol
  broken: H-C in CC#Cc1ccnc(C)n1 445.0, Cl-Cl in ClCl (chlorine) 242.0
  formed: H-Cl in Cl (hydrogen chloride) 431.1, C-Cl in CC#Cc1cc(Cl)nc(C)n1 385.5

COc1ccc(CC(=O)OCOC(F)(F)F)cc1 + CCl (chloromethane) -> C (methane) + COc1ccc(CC(=O)OCOC(F)(F)F)c(Cl)c1: ΔH -24.2 kJ/mol
  broken: H-C in COc1ccc(CC(=O)OCOC(F)(F)F)cc1 472.6, C-Cl in CCl (chloromethane) 349.7
  formed: H-C in C (methane) 438.0, C-Cl in COc1ccc(CC(=O)OCOC(F)(F)F)c(Cl)c1 408.5